## Reaction energies (computed, isolated molecules, 298.15 K, ±3 kJ/mol)

| reaction | type | reaction enthalpy (kJ/mol) | ΔG (kJ/mol) |
| --- | --- | --- | --- |
| NCC1CCC(C(F)(F)F)C1 + ClCl → NCC1CC(Cl)C(C(F)(F)F)C1 + Cl | chlorination of a saturated carbon | -124.1 | -121.5 |
| NCC1CCC(C(F)(F)F)C1 + ClCl → NCC1CCC(Cl)(C(F)(F)F)C1 + Cl | chlorination of a saturated carbon | -116.2 | -111.9 |
| NCC1CCC(C(F)(F)F)C1 + C → CC1CCC(CN)C1 + FC(F)F | exchange of groups with methane | 45.1 | 36.3 |
| NCC1CCC(C(F)(F)F)C1 + C → CC1CCC(C(F)(F)F)C1 + CN | exchange of groups with methane | 18.6 | 10.0 |
| CP(C)CC(=N)[SiH3] + C → CC(=N)[SiH3] + CP(C)C | exchange of groups with methane | 11.0 | 4.7 |
| CP(C)CC(=N)[SiH3] + ClCl → CP(CCl)CC(=N)[SiH3] + Cl | chlorination of a saturated carbon | -112.9 | -108.8 |
| CP(C)CC(=N)[SiH3] + C → CCP(C)C + N=C[SiH3] | exchange of groups with methane | 41.2 | 33.1 |
| CP(C)CC(=N)[SiH3] + ClCl → CP(C)C(Cl)C(=N)[SiH3] + Cl | chlorination of a saturated carbon | -116.0 | -113.0 |